## Calculated bond dissociation enthalpy by substituent (isolated molecules, 298.15 K, machine-learned potential, ±0.5 kcal/mol)

substituent  molecule                       product                                  bond dissociation enthalpy (kcal/mol)
aminomethyl  CC(C)(C)CNC(=O)OCCN            [CH2]C(C)(C)C + [NH]C(=O)OCCN            97.6
methylthio   CSCOC(=O)NCC(C)(C)C            CSCOC([NH])=O + [CH2]C(C)(C)C            98.6
acetyl       CC(=O)COC(=O)NCC(C)(C)C        CC(=O)COC([NH])=O + [CH2]C(C)(C)C        98.8
bromo        CC(C)(C)CNC(=O)OCBr            [CH2]C(C)(C)C + [NH]C(=O)OCBr            99.8
nitro        CC(C)(C)CNC(=O)OC[N+](=O)[O-]  [CH2]C(C)(C)C + [NH]C(=O)OC[N+](=O)[O-]  100.3

substituent  molecule              product                       bond dissociation enthalpy (kcal/mol)
2-furyl      CC(=O)OCC(CO)c1ccco1  CC(=O)OCC(C[O])c1ccco1 + [H]  107.1
isopropyl    CC(=O)OCC(CO)C(C)C    CC(=O)OCC(C[O])C(C)C + [H]    107.4
methyl       CC(=O)OCC(C)CO        CC(=O)OCC(C)C[O] + [H]        107.6
H            CC(=O)OCCCO           CC(=O)OCCC[O] + [H]           107.8
bromo        CC(=O)OCC(Br)CO       CC(=O)OCC(Br)C[O] + [H]       108.6

substituent     molecule           product                    bond dissociation enthalpy (kcal/mol)
ethyl           CCC(C)CO           CCC(C)C[O] + [H]           104.3
benzyl          CC(CO)Cc1ccccc1    CC(C[O])Cc1ccccc1 + [H]    104.5
acetamido       CC(=O)NC(C)CO      CC(=O)NC(C)C[O] + [H]      105.6
4-fluorophenyl  CC(CO)c1ccc(F)cc1  CC(C[O])c1ccc(F)cc1 + [H]  105.7
4-aminophenyl   CC(CO)c1ccc(N)cc1  CC(C[O])c1ccc(N)cc1 + [H]  105.7